# Tautomeric equilibria (computed, gas phase, 298.15 K, ±1.6 kJ/mol)

tautomer A	tautomer B	ΔH (A to B) (kJ/mol)	ΔG (A to B) (kJ/mol)	B at equilibrium (%)
N#CCC(=S)OCCl	N#CC=C(S)OCCl	26	26	<1
N#CCCC(=S)OCF	N#CCC=C(S)OCF	45	44	<1